**Vibrations (calculated, gas phase, harmonic)**

[N-]=[N+]=NCCC(N)=O, C3H6N4O

Harmonic vibrations (cm^-1): 34, 58, 95, 204, 232, 292, 354, 478, 513, 561, 607, 636, 672, 797, 866, 972, 1027, 1063, 1118, 1232, 1256, 1302, 1348, 1388, 1432, 1463, 1492, 1631, 1768, 2187, 3047, 3071, 3100, 3131, 3608, 3749
Zero-point energy: 279.8 kJ/mol
Entropy at 298.15 K (vibrations below 60 cm^-1 counted as 60): 382.4 J/(mol K)
Rotational constants (GHz): 3.506, 1.509, 1.215

[N-]=[N+]=NCCOc1ccccc1, C8H9N3O

Harmonic vibrations (cm^-1): 36, 42, 67, 132, 153, 238, 252, 305, 419, 427, 468, 514, 570, 610, 622, 661, 702, 765, 809, 832, 875, 901, 953, 978, 998, 1015, 1028, 1047, 1098, 1114, 1130, 1171, 1194, 1256, 1278, 1281, 1330, 1334, 1360, 1384, 1421, 1489, 1492, 1510, 1536, 1639, 1653, 2182, 3013, 3049, 3071, 3135, 3186, 3193, 3205, 3212, 3219
Zero-point energy: 434.0 kJ/mol
Entropy at 298.15 K (vibrations below 60 cm^-1 counted as 60): 430.4 J/(mol K)
Rotational constants (GHz): 2.173, 0.510, 0.429

C=CC[C@@H](C)OO, C5H10O2

Harmonic vibrations (cm^-1): 89, 107, 169, 205, 221, 291, 365, 384, 427, 478, 589, 642, 825, 883, 908, 932, 940, 987, 1020, 1047, 1101, 1154, 1204, 1264, 1299, 1327, 1372, 1379, 1383, 1412, 1457, 1485, 1494, 1510, 1692, 3037, 3045, 3049, 3092, 3127, 3137, 3142, 3154, 3234, 3735
Zero-point energy: 381.6 kJ/mol
Entropy at 298.15 K (vibrations below 60 cm^-1 counted as 60): 369.7 J/(mol K)
Rotational constants (GHz): 4.069, 1.919, 1.543

CC(=O)[C@@H](C)OO, C4H8O3

Harmonic vibrations (cm^-1): 72, 118, 189, 204, 236, 283, 309, 424, 472, 517, 590, 643, 760, 881, 954, 969, 984, 1076, 1136, 1176, 1237, 1316, 1373, 1399, 1409, 1414, 1474, 1485, 1498, 1513, 1771, 3018, 3048, 3057, 3121, 3141, 3150, 3165, 3698
Zero-point energy: 318.7 kJ/mol
Entropy at 298.15 K (vibrations below 60 cm^-1 counted as 60): 367.5 J/(mol K)
Rotational constants (GHz): 3.520, 2.369, 1.610

CC(=O)OCCOO, C4H8O4

Harmonic vibrations (cm^-1): 35, 84, 134, 177, 212, 264, 346, 410, 459, 572, 594, 616, 648, 840, 852, 913, 932, 1022, 1074, 1098, 1104, 1164, 1284, 1295, 1320, 1398, 1413, 1424, 1461, 1471, 1479, 1488, 1497, 1780, 3042, 3069, 3093, 3109, 3145, 3156, 3186, 3624
Zero-point energy: 336.6 kJ/mol
Entropy at 298.15 K (vibrations below 60 cm^-1 counted as 60): 382.9 J/(mol K)
Rotational constants (GHz): 3.443, 1.507, 1.254

C[C@@H](C#N)OO, C3H5NO2

Harmonic vibrations (cm^-1): 119, 178, 207, 249, 274, 353, 429, 565, 660, 791, 873, 947, 1070, 1132, 1149, 1337, 1356, 1390, 1415, 1492, 1509, 2292, 3064, 3082, 3148, 3167, 3758
Zero-point energy: 215.4 kJ/mol
Entropy at 298.15 K (vibrations below 60 cm^-1 counted as 60): 336.4 J/(mol K)
Rotational constants (GHz): 4.902, 3.160, 2.365